## Electron affinities of radicals (calculated, isolated molecules, 298.15 K, machine-learned potential, ±0.5 kcal/mol)

radical: anion, electron affinity (kcal/mol)
- C=CC1(SC)CC[N]C1: C=CC1(SC)CC[N-]C1, 21.2
- C=CC1(N[O])CC1Br: C=CC1(N[O-])CC1Br, 23.9
- C=CC1([N]O)CC1Br: C=CC1([N-]O)CC1Br, 24.5
- C=CC1(C[O])CC1: C=CC1(C[O-])CC1, 48.3
- C=CC1(S(=O)(=O)NC2=N[N]C=C2COC)CCCCC1: C=CC1(S(=O)(=O)Nc2n[n-]cc2COC)CCCCC1, 74.4